Conformers (calculated, gas phase, atoms numbered as in the SMILES, hydrogens last, ±0.1 kcal/mol)

CN(CCN)C(=O)CC(N)=O:

conformer: shape | energy above the lowest (kcal/mol)
1: C1-N2-C3-C4 -61°; N2-C3-C4-N5 -58°; C3-C4-N5-H19 171°; C1-N2-C6-O7 -2°; N2-C6-C8-C9 -101°; hydrogen bond N5-H···O11 2.27 Å; hydrogen bond N10-H···O7 2.26 Å | 0.00
2: C1-N2-C3-C4 104°; N2-C3-C4-N5 -54°; C3-C4-N5-H19 -170°; C1-N2-C6-O7 -1°; N2-C6-C8-C9 110°; hydrogen bond N10-H···O7 2.08 Å | 1.53
3: C1-N2-C3-C4 -64°; N2-C3-C4-N5 -48°; C3-C4-N5-H19 -55°; C1-N2-C6-O7 166°; N2-C6-C8-C9 -170°; hydrogen bond N10-H···O7 1.87 Å | 1.84
4: C1-N2-C3-C4 -92°; N2-C3-C4-N5 62°; C3-C4-N5-H19 77°; C1-N2-C6-O7 175°; N2-C6-C8-C9 172°; hydrogen bond N10-H···O7 1.87 Å | 2.23
5: C1-N2-C3-C4 -101°; N2-C3-C4-N5 58°; C3-C4-N5-H19 168°; C1-N2-C6-O7 -179°; N2-C6-C8-C9 -167°; hydrogen bond N10-H···O7 1.88 Å | 2.34

CN(CCN)C(=O)CC1CC1:

1: C1-N2-C3-C4 -74°; N2-C3-C4-N5 -57°; C3-C4-N5-H19 63°; C1-N2-C6-O7 175°; N2-C6-C8-C9 76° | 0.00
2: C1-N2-C3-C4 -66°; N2-C3-C4-N5 -60°; C3-C4-N5-H19 -175°; C1-N2-C6-O7 -1°; N2-C6-C8-C9 171° | 0.23
3: C1-N2-C3-C4 -60°; N2-C3-C4-N5 -63°; C3-C4-N5-H19 178°; C1-N2-C6-O7 4°; N2-C6-C8-C9 -85° | 0.25
4: C1-N2-C3-C4 -104°; N2-C3-C4-N5 57°; C3-C4-N5-H19 170°; C1-N2-C6-O7 -176°; N2-C6-C8-C9 -173° | 0.64
5: C1-N2-C3-C4 80°; N2-C3-C4-N5 59°; C3-C4-N5-H19 53°; C1-N2-C6-O7 -179°; N2-C6-C8-C9 79° | 0.65

CN(CCN)C(=O)CCO:

1: C1-N2-C3-C4 73°; N2-C3-C4-N5 53°; C3-C4-N5-H18 51°; C1-N2-C6-O7 -173°; N2-C6-C8-C9 -101°; hydrogen bond O10-H···N5 1.97 Å | 0.00
2: C1-N2-C3-C4 -63°; N2-C3-C4-N5 -48°; C3-C4-N5-H18 -173°; C1-N2-C6-O7 166°; N2-C6-C8-C9 -173°; hydrogen bond O10-H···O7 2.04 Å | 1.92
3: C1-N2-C3-C4 -65°; N2-C3-C4-N5 -60°; C3-C4-N5-H18 -63°; C1-N2-C6-O7 0°; N2-C6-C8-C9 175°; hydrogen bond O10-H···O7 2.06 Å | 2.69
4: C1-N2-C3-C4 87°; N2-C3-C4-N5 180°; C3-C4-N5-H18 172°; C1-N2-C6-O7 -173°; N2-C6-C8-C9 178°; hydrogen bond O10-H···O7 2.06 Å | 2.87
5: C1-N2-C3-C4 82°; N2-C3-C4-N5 -179°; C3-C4-N5-H18 172°; C1-N2-C6-O7 2°; N2-C6-C8-C9 174°; hydrogen bond O10-H···O7 2.04 Å | 3.18

CN(CCN)C(=O)CN:

1: C1-N2-C3-C4 -68°; N2-C3-C4-N5 -59°; C3-C4-N5-H17 -174°; C1-N2-C6-O7 -1°; N2-C6-C8-N9 178° | 0.00
2: C1-N2-C3-C4 -91°; N2-C3-C4-N5 63°; C3-C4-N5-H17 -169°; C1-N2-C6-O7 173°; N2-C6-C8-N9 179° | 0.42
3: C1-N2-C3-C4 -74°; N2-C3-C4-N5 -59°; C3-C4-N5-H17 -49°; C1-N2-C6-O7 175°; N2-C6-C8-N9 -180° | 0.57
4: C1-N2-C3-C4 65°; N2-C3-C4-N5 59°; C3-C4-N5-H17 -55°; C1-N2-C6-O7 0°; N2-C6-C8-N9 -178° | 0.88
5: C1-N2-C3-C4 -85°; N2-C3-C4-N5 -180°; C3-C4-N5-H17 -173°; C1-N2-C6-O7 171°; N2-C6-C8-N9 -179° | 0.98